Vibrations, computed (gas phase, harmonic)

**CO[C@@H]1CC[C@H](F)c2cc3c(c(N)c21)C[C@@H](S)NC3, C14H19FN2OS**

Vibrational wavenumbers, cm⁻¹: 34, 45, 54, 76, 103, 130, 162, 173, 191, 213, 227, 265, 270, 301, 314, 320, 352, 369, 384, 410, 422, 442, 466, 500, 502, 545, 561, 576, 608, 638, 658, 671, 684, 727, 738, 786, 817, 840, 861, 874, 922, 925, 939, 944, 956, 976, 1016, 1028, 1044, 1084, 1098, 1109, 1126, 1141, 1173, 1185, 1188, 1218, 1226, 1232, 1238, 1246, 1254, 1264, 1278, 1301, 1316, 1345, 1353, 1369, 1376, 1385, 1389, 1399, 1412, 1421, 1475, 1480, 1483, 1484, 1495, 1495, 1500, 1509, 1516, 1539, 1628, 1658, 1672, 2699, 2980, 3019, 3020, 3024, 3042, 3058, 3069, 3077, 3084, 3088, 3099, 3108, 3118, 3141, 3165, 3530, 3544, 3672
Zero-point energy: 835 kJ/mol
Entropy at 298.15 K (vibrations below 60 cm^-1 counted as 60): 558.5 J/(mol K)
Rotational constants (GHz): 0.627, 0.224, 0.192

**CO[C@@H]1CC[C@H](F)c2cc3c(c(N)c21)C[C@H](S)NC3, C14H19FN2OS**

Vibrational wavenumbers, cm⁻¹: 38, 48, 57, 81, 109, 125, 167, 186, 189, 209, 224, 266, 276, 280, 315, 325, 349, 354, 387, 420, 425, 446, 466, 501, 510, 532, 564, 590, 598, 637, 648, 684, 698, 723, 740, 786, 816, 838, 864, 876, 921, 926, 939, 943, 955, 979, 1016, 1030, 1044, 1083, 1097, 1109, 1126, 1141, 1173, 1186, 1189, 1217, 1226, 1233, 1238, 1244, 1254, 1262, 1278, 1299, 1317, 1346, 1352, 1369, 1376, 1385, 1388, 1399, 1412, 1420, 1475, 1482, 1484, 1486, 1494, 1495, 1501, 1509, 1517, 1539, 1629, 1659, 1676, 2699, 2981, 3014, 3020, 3025, 3043, 3067, 3070, 3078, 3083, 3087, 3099, 3108, 3119, 3141, 3163, 3530, 3545, 3666
Zero-point energy: 836 kJ/mol
Entropy at 298.15 K (vibrations below 60 cm^-1 counted as 60): 557.6 J/(mol K)
Rotational constants (GHz): 0.648, 0.218, 0.189

**O=C(Cc1ccccc1)c1ccc2ncccc2c1, C17H13NO**

Vibrational wavenumbers, cm⁻¹: 20, 25, 42, 83, 100, 142, 177, 212, 242, 306, 337, 371, 402, 411, 456, 465, 477, 483, 537, 542, 597, 619, 629, 641, 679, 708, 728, 767, 783, 788, 808, 841, 862, 873, 892, 909, 929, 953, 965, 972, 991, 999, 1008, 1010, 1018, 1044, 1051, 1058, 1102, 1134, 1158, 1168, 1174, 1202, 1212, 1221, 1258, 1285, 1297, 1305, 1338, 1358, 1369, 1388, 1416, 1462, 1480, 1490, 1499, 1533, 1535, 1616, 1632, 1639, 1652, 1669, 1733, 3058, 3112, 3164, 3165, 3176, 3181, 3187, 3192, 3197, 3202, 3208, 3209, 3217
Zero-point energy: 667 kJ/mol
Entropy at 298.15 K (vibrations below 60 cm^-1 counted as 60): 507.7 J/(mol K)
Rotational constants (GHz): 0.636, 0.246, 0.199

**C[P@@](CS)[C@H]1CC[C@@]2(C#N)COCN[C@@H]2C1, C11H19N2OPS**

Vibrational wavenumbers, cm⁻¹: 40, 41, 87, 102, 123, 138, 156, 170, 187, 191, 217, 242, 246, 273, 291, 321, 328, 370, 384, 424, 461, 462, 487, 513, 604, 624, 634, 675, 682, 707, 725, 757, 766, 824, 868, 882, 893, 909, 916, 940, 944, 959, 993, 1004, 1062, 1084, 1107, 1125, 1131, 1145, 1149, 1170, 1182, 1203, 1221, 1226, 1244, 1268, 1280, 1302, 1320, 1330, 1344, 1359, 1371, 1377, 1386, 1387, 1402, 1417, 1431, 1470, 1476, 1488, 1490, 1498, 1503, 1510, 1514, 2277, 2697, 2981, 3010, 3018, 3025, 3027, 3033, 3040, 3047, 3059, 3073, 3086, 3102, 3108, 3114, 3124, 3129, 3148, 3503
Zero-point energy: 772 kJ/mol
Entropy at 298.15 K (vibrations below 60 cm^-1 counted as 60): 542.0 J/(mol K)
Rotational constants (GHz): 0.794, 0.264, 0.246

**O=C(O[C@@]1(C(F)(F)F)Cc2ccccc2N1)[C@H]1CCCO1, C14H14F3NO3**

Vibrational wavenumbers, cm⁻¹: 22, 30, 46, 52, 59, 99, 112, 138, 154, 196, 207, 237, 284, 295, 310, 326, 332, 349, 400, 421, 493, 511, 546, 576, 589, 597, 605, 621, 680, 699, 723, 734, 746, 763, 802, 805, 841, 866, 872, 887, 896, 902, 927, 944, 947, 957, 979, 989, 1023, 1040, 1055, 1064, 1118, 1120, 1147, 1172, 1179, 1188, 1200, 1208, 1214, 1222, 1241, 1261, 1269, 1274, 1291, 1292, 1324, 1325, 1350, 1358, 1384, 1394, 1407, 1455, 1476, 1496, 1507, 1508, 1528, 1535, 1650, 1666, 1804, 3058, 3070, 3072, 3076, 3104, 3107, 3127, 3137, 3139, 3183, 3189, 3200, 3211, 3590
Zero-point energy: 709 kJ/mol
Entropy at 298.15 K (vibrations below 60 cm^-1 counted as 60): 571.1 J/(mol K)
Rotational constants (GHz): 0.498, 0.221, 0.179

**CC(C)COC(=N)Cc1ccccc1, C12H17NO**

Vibrational wavenumbers, cm⁻¹: 19, 22, 57, 60, 72, 124, 173, 220, 235, 245, 269, 301, 330, 386, 410, 434, 474, 491, 552, 599, 629, 672, 712, 771, 846, 848, 860, 872, 923, 926, 934, 951, 952, 969, 989, 993, 1008, 1020, 1038, 1051, 1101, 1135, 1170, 1173, 1197, 1200, 1202, 1213, 1232, 1281, 1313, 1333, 1334, 1363, 1376, 1398, 1407, 1422, 1444, 1475, 1489, 1496, 1498, 1511, 1515, 1522, 1536, 1634, 1657, 1706, 3029, 3030, 3034, 3044, 3054, 3092, 3099, 3100, 3107, 3116, 3127, 3174, 3174, 3188, 3198, 3209, 3507
Zero-point energy: 706 kJ/mol
Entropy at 298.15 K (vibrations below 60 cm^-1 counted as 60): 502.4 J/(mol K)
Rotational constants (GHz): 2.359, 0.244, 0.238